Distorted molecules: computed positions (Å) and forces (kJ/mol/Å, ±0.9); atoms in the order of the SMILES, hydrogens last

C#CC/C=C/S[C@@H](F)C=C:

Energy above the relaxed shape: 431.7 kJ/mol

19
positions, forces
C -1.825 -2.006 -1.650 -312.2 828.7 232.2
C -2.282 -0.811 -1.317 229.8 -665.6 -129.3
C -2.760 0.529 -0.844 646.3 -61.3 -449.1
C -1.647 1.411 -0.357 578.9 -935.7 -44.7
C -0.276 0.839 -0.202 -734.6 729.3 62.2
S 0.889 1.992 0.171 219.1 57.8 106.5
C 1.970 0.878 1.207 10.1 452.4 226.7
F 1.306 0.654 2.428 33.8 -7.1 -74.8
C 2.417 -0.292 0.618 289.0 -69.2 -475.0
C 2.088 -1.471 0.925 -352.1 -849.9 397.2
H -1.615 -3.016 -1.767 31.9 -98.5 -30.4
H -3.483 0.448 -0.238 -523.8 -65.6 450.7
H -3.065 1.027 -1.710 -112.4 71.5 -146.5
H -1.868 2.330 -0.205 -92.0 579.4 138.9
H 0.165 0.032 -0.501 109.6 -525.0 -160.2
H 2.888 1.489 1.461 -110.3 -17.7 -22.3
H 3.102 -0.339 -0.272 -58.7 127.4 75.8
H 2.319 -2.673 0.450 -20.0 419.3 104.9
H 1.379 -1.616 1.923 167.7 29.6 -262.7

COc1ccc([C@@H](Cl)CCl)cc1:

Energy above the relaxed shape: 32.8 kJ/mol

22
positions, forces
C -3.685 -1.213 0.589 105.8 38.1 -3.9
O -2.471 -0.905 1.353 -578.0 -251.7 228.4
C -1.463 -0.434 0.786 347.5 168.3 -226.3
C -0.376 -0.154 1.620 53.7 19.4 -2.9
C 0.787 0.369 1.091 -6.1 -3.3 3.3
C 0.896 0.625 -0.280 2.6 2.5 -6.3
C 2.162 1.157 -0.873 -6.1 -4.1 1.0
Cl 2.580 2.765 -0.164 3.3 2.7 0.9
C 3.377 0.275 -0.648 1.2 2.9 -2.9
Cl 3.151 -1.288 -1.475 0.8 0.0 -0.2
C -0.190 0.348 -1.095 -2.4 -0.3 -1.5
C -1.373 -0.181 -0.577 35.6 17.9 -31.6
H -4.452 -1.591 1.256 34.4 6.6 29.6
H -3.456 -1.965 -0.168 1.2 4.3 6.4
H -4.042 -0.305 0.102 3.5 -3.3 3.7
H -0.471 -0.355 2.678 -1.9 0.4 -2.3
H 1.613 0.597 1.750 2.2 0.9 1.1
H 2.032 1.332 -1.938 0.2 -0.2 -0.1
H 4.268 0.737 -1.061 0.8 -0.6 0.1
H 3.522 0.073 0.408 -0.1 -1.1 2.3
H -0.121 0.540 -2.158 1.2 0.2 -0.6
H -2.196 -0.387 -1.243 0.4 0.2 1.4